# Reaction enthalpies from bond strengths, computed (gas phase, 298.15 K, bond dissociation enthalpies in kcal/mol, from a machine-learned potential, ±0.5 kcal/mol)

CCN(C)C(=O)CN + CCl -> CCN(C)C + NCC(=O)Cl
Broken: N-C in CCN(C)C(=O)CN 89.7, C-Cl in CCl 83.6
Formed: N-C in CCN(C)C 77.8, C-Cl in NCC(=O)Cl 84.4
ΔH = 173.3 - 162.2 = 11.1 kcal/mol

CCN(C)C(=O)CS + F -> CN(CF)C(=O)CS + C
Broken: C-C in CCN(C)C(=O)CS 82.4, F-H in F 136.3
Formed: C-F in CN(CF)C(=O)CS 108.8, C-H in C 104.7
ΔH = 218.7 - 213.5 = 5.2 kcal/mol